# Enthalpies of isomers (computed, gas phase, 298.15 K)

## C14H21N5O (±0.3 kcal/mol)

isomer	ΔH relative to the lowest isomer listed (kcal/mol)
CN[C@@H]1N[C@@H]2CCCC[C@H]2[C@H]1CC(=O)c1cnncn1	4.0
CN[C@@H]1N[C@H]2CCCC[C@@H]2[C@@H]1CC(=O)c1cnncn1	2.2
CN[C@@H]1N[C@H]2CCCC[C@@H]2[C@H]1CC(=O)c1cnncn1	1.1
CN[C@@H]1N[C@@H]2CCCC[C@@H]2[C@@H]1CC(=O)c1cnncn1	0.0

## C13H13F3O (±0.7 kcal/mol)

isomer	ΔH relative to the lowest isomer listed (kcal/mol)
FC(F)(F)c1ccc(/C=C/OCC2CC2)cc1	30.4
C=C[C@@H](Cc1ccccc1)O/C=C/C(F)(F)F	24.4
O=C(/C=C/CCc1ccccc1)CC(F)(F)F	2.3
O=C(/C=C/CC(F)(F)F)CCc1ccccc1	0.0

## C9H12N4O2S (±0.3 kcal/mol)

isomer	ΔH relative to the lowest isomer listed (kcal/mol)
CSc1nccc2c1[C@@](/C=N\O)(NN)[C@@H]2O	2.4
CSc1nccc2c1[C@@](/C=N\O)(NN)[C@H]2O	1.5
CSc1nccc2c1[C@@](/C=N/O)(NN)[C@@H]2O	1.2
CSc1nccc2c1[C@@](/C=N/O)(NN)[C@H]2O	0.0

## C17H17N (±0.8 kcal/mol)

isomer	ΔH relative to the lowest isomer listed (kcal/mol)
C#CC[C@@H](C=C)C[C@@H](C=C)c1ccc(C#N)cc1	58.3
Nc1ccc(C=C=CCCc2ccccc2)cc1	16.2
Cc1ccc(C=C=CCc2ccc(N)cc2)cc1	16.0
Cc1ccc(CC=C=Cc2ccc(N)cc2)cc1	15.9
C=C(/C=C/c1ccc(N)cc1)Cc1ccccc1	2.4
C=C(/C=C/c1ccc(C)cc1)c1ccc(N)cc1	0.0

## C8H11NO (±0.2 kcal/mol)

isomer	ΔH relative to the lowest isomer listed (kcal/mol)
C#C[C@@H](C=O)/C=C\N(C)C	5.4
C#C[C@@H](C=O)/C=C/N(C)C	0.0

## C3H8O2Si (±0.3 kcal/mol)

isomer	ΔH relative to the lowest isomer listed (kcal/mol)
OC[C@@H]1O[C@H]1[SiH3]	41.8
O=C(CO)C[SiH3]	9.9
COC(=O)[SiH2]C	0.0

## C7H10BFO3S (±0.2 kcal/mol)

isomer	ΔH relative to the lowest isomer listed (kcal/mol)
C#C[C@@H]1[C@@H](S)C[C@H](B(O)O)O[C@@H]1F	4.2
C#C[C@@H]1[C@H](F)O[C@@H](B(O)O)C[C@@H]1S	3.2
C#C[C@@H]1[C@H](F)O[C@H](B(O)O)C[C@@H]1S	2.5
C#C[C@@H]1[C@@H](S)C[C@@H](B(O)O)O[C@@H]1F	0.0

## C13H21ClF4N2O (±0.3 kcal/mol)

isomer	ΔH relative to the lowest isomer listed (kcal/mol)
C=C[C@@H]1[C@@H](Cl)C[C@]1(OC)[C@@H](C)N(N)[C@@H](CF)CC(F)(F)F	2.2
C=C[C@@H]1[C@@H](Cl)C[C@@]1(OC)[C@H](C)N(N)[C@H](CF)CC(F)(F)F	1.4
C=C[C@@H]1[C@@H](Cl)C[C@@]1(OC)[C@@H](C)N(N)[C@@H](CF)CC(F)(F)F	0.2
C=C[C@@H]1[C@@H](Cl)C[C@]1(OC)[C@@H](C)N(N)[C@H](CF)CC(F)(F)F	0.0